Reaction energies (computed, isolated molecules, 298.15 K, ±0.6 kcal/mol)

reaction	type	heat of reaction (kcal/mol)
BrC12CCNCC1CC2 + hydrogen, [H][H] -> CCC1(Br)CCNCC1	opening of the four-membered ring with hydrogen	-34.9